# Calculated geometry and vibrations (gas phase, Å, at the energy minimum)

## NC[C@H]1CCC[C@@H]1C(F)(F)F, C7H12F3N

Frequencies (harmonic, cm-1): 58, 66, 120, 173, 192, 212, 255, 269, 328, 400, 406, 441, 541, 557, 580, 635, 700, 806, 828, 878, 895, 912, 933, 955, 1005, 1017, 1049, 1088, 1101, 1126, 1140, 1158, 1198, 1214, 1244, 1262, 1282, 1294, 1308, 1325, 1341, 1355, 1361, 1381, 1427, 1441, 1496, 1500, 1516, 1522, 1660, 2981, 3028, 3034, 3054, 3058, 3064, 3098, 3102, 3111, 3121, 3504, 3593
Zero-point energy: 121.1 kcal/mol
Entropy at 298.15 K (vibrations below 60 cm^-1 counted as 60): 424.7 J/(mol K)
Rotational constants (GHz): 1.307, 1.059, 0.714

23
C7H12F3N
H 0.58 -1.40 3.31
C -1.36 0.51 -1.13
H -0.44 -1.93 1.21
F 0.69 2.45 -0.70
H -2.19 -0.19 -0.97
H 0.31 0.68 -2.48
H -1.79 1.45 -1.46
C 0.56 -0.40 0.12
C -0.36 -0.09 -2.11
C -0.58 0.65 0.19
N 0.58 -0.72 2.56
H -0.84 -0.56 -2.97
C -0.04 2.05 0.35
H 1.43 -0.19 2.63
H 1.37 -1.38 -1.67
F -1.04 2.94 0.49
H 1.30 -2.14 1.11
C 0.51 -1.40 1.26
H -0.18 -2.00 -1.13
H -1.20 0.47 1.07
H 1.53 0.12 0.16
C 0.41 -1.09 -1.25
F 0.75 2.17 1.43

## C=C(C=O)c1c(O)c(N(C)CC(C)=O)c(C(F)(F)Cl)c(C)c1Cl, C15H15Cl2F2NO3

Frequencies (harmonic, cm-1): 28, 38, 46, 51, 71, 74, 86, 92, 116, 126, 134, 145, 156, 162, 168, 187, 196, 209, 222, 232, 266, 288, 310, 315, 333, 345, 381, 397, 411, 432, 433, 457, 460, 481, 499, 507, 542, 601, 614, 650, 664, 680, 707, 739, 766, 794, 810, 829, 862, 871, 891, 940, 962, 968, 987, 1015, 1032, 1053, 1060, 1063, 1084, 1148, 1155, 1169, 1193, 1212, 1235, 1259, 1284, 1313, 1334, 1351, 1381, 1388, 1402, 1405, 1428, 1446, 1451, 1464, 1467, 1473, 1484, 1485, 1497, 1504, 1517, 1530, 1606, 1629, 1683, 1755, 1780, 2932, 2987, 3007, 3044, 3058, 3065, 3074, 3112, 3131, 3134, 3146, 3168, 3171, 3246, 3520
Zero-point energy: 174.8 kcal/mol
Entropy at 298.15 K (vibrations below 60 cm^-1 counted as 60): 686.6 J/(mol K)
Rotational constants (GHz): 0.263, 0.196, 0.129

38
C15H15Cl2F2NO3
H 3.65 -1.59 1.72
H -5.20 -1.16 -1.66
H 0.56 2.29 -3.19
C 0.02 -0.22 0.37
H 4.22 -1.54 0.06
C 2.47 -0.34 0.41
F -0.01 -2.91 1.06
F 2.10 -3.08 0.79
C -3.38 -0.81 -0.60
C 0.96 3.08 -2.59
H -1.54 -1.72 2.50
H 1.92 4.98 -1.14
C -1.68 -0.72 2.10
H -1.49 -1.58 -1.13
Cl 4.00 1.56 -0.75
H 4.47 -0.16 1.11
C 1.15 -2.28 1.30
H -2.74 -0.45 2.20
N -1.30 -0.61 0.70
C -2.05 -1.43 -0.20
H -1.10 -0.02 2.69
H 1.01 4.08 -3.02
C 3.77 -0.95 0.85
H -2.24 -2.43 0.21
O -1.02 1.69 -0.62
C 1.39 2.87 -1.34
C -4.38 -1.73 -1.23
C 1.33 1.56 -0.66
C 1.20 -0.90 0.68
H -4.77 -2.41 -0.48
C 0.10 1.01 -0.31
Cl 1.37 -2.24 3.07
O 2.17 4.01 0.61
C 1.87 4.04 -0.56
H -1.78 1.20 -0.25
H -3.91 -2.34 -2.00
O -3.60 0.37 -0.41
C 2.48 0.87 -0.28

## CP(C)(=O)CCCCC=O, C7H15O2P

Frequencies (harmonic, cm-1): 42, 59, 94, 128, 150, 184, 194, 209, 241, 250, 256, 278, 290, 352, 364, 482, 646, 652, 710, 723, 746, 780, 808, 851, 872, 886, 914, 942, 957, 1006, 1042, 1084, 1104, 1175, 1196, 1242, 1269, 1308, 1325, 1337, 1344, 1357, 1389, 1416, 1428, 1448, 1453, 1458, 1463, 1468, 1481, 1493, 1512, 1777, 2924, 3016, 3024, 3032, 3037, 3043, 3048, 3056, 3075, 3089, 3110, 3130, 3137, 3138, 3141
Zero-point energy: 133.9 kcal/mol
Entropy at 298.15 K (vibrations below 60 cm^-1 counted as 60): 464.8 J/(mol K)
Rotational constants (GHz): 2.097, 0.614, 0.567

25
C7H15O2P
H 1.89 1.28 -0.22
H -1.14 -0.93 -0.72
H -2.61 1.46 -1.94
O -2.77 0.40 0.98
C 0.59 -0.47 2.03
O 0.91 -2.22 -0.07
C -3.25 0.68 -0.09
C 1.24 0.48 -0.60
H -0.55 1.36 0.20
H -4.28 1.09 -0.14
H 0.98 0.48 2.41
H -0.81 -0.34 -2.32
P 1.41 -0.95 0.51
H 3.35 -1.83 1.57
C -2.57 0.50 -1.42
H 3.50 -0.07 1.38
C -1.15 -0.03 -1.33
C 3.17 -0.99 0.90
H 0.75 -1.25 2.78
H -0.16 1.87 -1.43
H 3.73 -1.15 -0.01
H 1.65 0.17 -1.56
C -0.18 1.00 -0.76
H -3.21 -0.17 -2.00
H -0.48 -0.37 1.85

## CC(C)(C)[C@]12CCCCC[C@H]1CCC2, C14H26

Frequencies (harmonic, cm-1): 66, 112, 154, 179, 210, 211, 232, 242, 253, 271, 306, 322, 344, 350, 375, 386, 402, 437, 468, 474, 495, 518, 559, 610, 731, 786, 790, 813, 841, 868, 871, 879, 914, 933, 944, 946, 958, 973, 976, 1004, 1009, 1031, 1037, 1048, 1067, 1088, 1093, 1122, 1139, 1176, 1186, 1208, 1223, 1231, 1254, 1263, 1265, 1274, 1291, 1296, 1317, 1324, 1342, 1346, 1362, 1364, 1380, 1391, 1396, 1403, 1405, 1408, 1419, 1437, 1482, 1487, 1487, 1488, 1492, 1495, 1496, 1501, 1505, 1511, 1517, 1520, 1526, 1528, 3009, 3011, 3028, 3031, 3032, 3032, 3034, 3039, 3043, 3051, 3053, 3057, 3059, 3070, 3077, 3080, 3082, 3089, 3092, 3098, 3101, 3106, 3110, 3119, 3123, 3125
Zero-point energy: 236.7 kcal/mol
Entropy at 298.15 K (vibrations below 60 cm^-1 counted as 60): 473.1 J/(mol K)
Rotational constants (GHz): 1.014, 0.582, 0.530

40
C14H26
H 1.00 -1.36 -1.05
C 0.67 1.64 0.05
H 0.54 0.16 3.21
H -1.33 -1.95 -0.88
H -1.45 -0.90 1.14
C -1.12 0.13 1.00
C 1.32 -0.53 1.28
H 1.70 1.26 2.47
H -0.00 -2.03 2.18
C 0.27 0.16 0.33
H -3.44 -0.77 -0.28
C -2.18 -0.29 -1.94
C 0.29 -0.53 -1.09
C -2.26 0.90 0.33
H 3.12 0.43 0.48
H 0.77 -2.56 0.68
C 0.48 1.88 -1.44
H 1.93 0.45 -2.11
H -1.83 0.60 -2.48
H -1.00 0.54 2.00
C -1.00 -1.19 -1.60
H -0.56 2.12 -1.66
H -2.98 1.17 1.11
C 0.91 -1.98 1.59
C 0.84 0.53 -2.06
H -3.86 0.73 -1.08
H 2.76 -1.12 -0.28
H 1.72 1.80 0.30
C 1.45 0.21 2.61
H 1.09 2.69 -1.82
H 0.46 0.40 -3.07
C -3.02 0.13 -0.74
H -2.83 -0.82 -2.64
H 1.70 -2.46 2.17
C 2.72 -0.57 0.66
H 0.10 2.33 0.67
H 3.40 -1.07 1.35
H -1.90 1.85 -0.08
H 2.25 -0.24 3.20
H -0.72 -1.74 -2.50

## CC(C)(C)[C@]12CCCCC[C@@H]1CCC2, C14H26

Frequencies (harmonic, cm-1): 51, 136, 143, 182, 208, 233, 253, 255, 282, 298, 311, 335, 347, 359, 374, 384, 419, 423, 446, 472, 506, 548, 600, 624, 674, 748, 791, 804, 814, 853, 880, 904, 913, 928, 945, 948, 954, 971, 1001, 1010, 1026, 1042, 1050, 1056, 1075, 1102, 1110, 1117, 1137, 1163, 1187, 1226, 1228, 1238, 1249, 1256, 1264, 1278, 1280, 1291, 1305, 1332, 1341, 1344, 1364, 1382, 1388, 1393, 1394, 1399, 1401, 1401, 1420, 1430, 1481, 1485, 1488, 1492, 1495, 1495, 1500, 1501, 1513, 1518, 1524, 1526, 1530, 1538, 2979, 3012, 3015, 3017, 3029, 3032, 3040, 3042, 3045, 3049, 3050, 3059, 3062, 3066, 3071, 3081, 3083, 3090, 3097, 3104, 3108, 3114, 3119, 3123, 3140, 3169
Zero-point energy: 237.1 kcal/mol
Entropy at 298.15 K (vibrations below 60 cm^-1 counted as 60): 468.6 J/(mol K)
Rotational constants (GHz): 0.876, 0.667, 0.557

40
C14H26
C -1.25 -1.76 -0.24
C 1.27 1.07 -1.40
H -1.56 -1.27 -2.77
H 1.53 -1.55 -2.25
H -0.10 2.20 -2.70
H -0.79 -2.23 0.62
H -1.70 2.01 -1.00
H 2.19 1.44 -0.95
H 0.19 -2.70 -2.30
H -0.83 3.28 -0.15
C -1.00 -0.04 2.57
C -0.24 1.27 0.43
H -0.43 0.05 -3.03
C 1.65 -0.37 0.60
H 0.56 1.78 0.99
H -2.07 -1.13 0.11
C -0.72 2.29 -0.61
C 0.74 -2.01 -1.66
C 1.28 -1.05 1.91
H -1.53 0.27 3.47
H 2.32 -1.03 0.04
C -1.33 0.96 1.46
H -1.83 0.26 -1.97
H 0.93 3.20 -1.70
C -1.06 -0.43 -2.29
C 0.55 0.17 -0.35
H 2.26 0.50 0.87
H 0.76 -2.00 1.75
H 1.55 0.52 -2.29
C 0.35 2.28 -1.71
H 0.55 -0.69 3.88
H -1.40 -1.02 2.32
H -1.56 1.93 1.92
H -2.25 0.67 0.95
C 0.48 -0.21 2.91
H 1.20 -2.59 -0.87
H -1.68 -2.55 -0.86
H 0.96 0.77 3.02
C -0.25 -0.97 -1.09
H 2.23 -1.32 2.39

## N#Cc1nc([N+](=O)[O-])co1, C4HN3O3

Frequencies (harmonic, cm-1): 63, 120, 127, 240, 244, 396, 458, 499, 572, 604, 645, 721, 765, 833, 841, 965, 1009, 1154, 1200, 1293, 1354, 1405, 1578, 1592, 1625, 2305, 3320
Zero-point energy: 37.1 kcal/mol
Entropy at 298.15 K (vibrations below 60 cm^-1 counted as 60): 372.6 J/(mol K)
Rotational constants (GHz): 4.329, 0.800, 0.675

11
C4HN3O3
N 1.55 1.50 0.32
C -0.31 0.57 -1.04
N -2.05 -3.20 0.95
O 2.21 1.33 1.33
C 0.50 0.55 0.04
C -1.47 -2.25 0.64
O -1.14 -0.49 -0.92
C -0.76 -1.09 0.24
O 1.68 2.40 -0.49
N 0.21 -0.51 0.85
H -0.42 1.21 -1.90